Calculated bond strengths (gas phase, 298.15 K, ±1.9 kJ/mol):

CSc1nncs1

| bond | radicals formed | bond dissociation enthalpy (kJ/mol) |
| --- | --- | --- |
| C-S | methyl radical, [CH3] + [S]c1nncs1 | 299.1 |
| C-S | C[S] + [c]1nncs1 | 374.5 |
| C-H | [CH2]Sc1nncs1 + hydrogen atom, [H] | 402.6 |
| C-H | CSc1nn[c]s1 + hydrogen atom, [H] | 474.7 |

CSc1noc(C)n1

| bond | radicals formed | bond dissociation enthalpy (kJ/mol) |
| --- | --- | --- |
| C-S | methyl radical, [CH3] + Cc1nc([S])no1 | 311.3 |
| C-H | [CH2]c1nc(SC)no1 + hydrogen atom, [H] | 392.2 |
| C-S | C[S] + Cc1n[c]no1 | 392.3 |
| C-H | [CH2]Sc1noc(C)n1 + hydrogen atom, [H] | 402.2 |
| C-C | CSc1n[c]on1 + methyl radical, [CH3] | 479.3 |

CSc1nsc(N)n1

| bond | radicals formed | bond dissociation enthalpy (kJ/mol) |
| --- | --- | --- |
| C-S | methyl radical, [CH3] + Nc1nc([S])ns1 | 311.9 |
| C-S | C[S] + Nc1n[c]ns1 | 373.2 |
| N-H | CSc1nsc([NH])n1 + hydrogen atom, [H] | 389.1 |
| C-H | [CH2]Sc1nsc(N)n1 + hydrogen atom, [H] | 399.4 |
| C-N | CSc1n[c]sn1 + amino radical, [NH2] | 456.7 |